## Bonds broken and formed (calculated, gas phase, 298.15 K, bond dissociation enthalpies in kJ/mol, ±2 kJ/mol)

CC(C)(C)CC(=O)CF + F → CC(C)(C)CC(=O)F + CF
Broken: C-C in CC(C)(C)CC(=O)CF 344, F-H in F 570
Formed: C-F in CC(C)(C)CC(=O)F 505, C-H in CF 423
ΔH = 914 - 928 = -14 kJ/mol